# Calculated tautomers (gas phase, 298.15 K, ±0.2 to 0.8 kcal/mol)

tautomer A: tautomer B, ΔH (A to B) (kcal/mol), ΔG (A to B) (kcal/mol)
- CC(O)=C1CC(F)CO1: CC(=O)C1CC(F)CO1, -7.7, -7.7
- C=C(O)C1CC(F)CO1: CC(=O)C1CC(F)CO1, -12.0, -12.1
- C=C(O)C[SiH3]: CC(=O)C[SiH3], -12.5, -13.0
- CC(O)=C[SiH3]: CC(=O)C[SiH3], -9.0, -9.7
- O=C(O)C(O)=CS: O=C(O)C(=O)CS, 0.4, 0.1
- O=C(O)C(O)C=S: O=C(O)C(=O)CS, -9.2, -9.9
- OC(O)=C(O)C=S: O=C(O)C(=O)CS, -16.8, -17.6
- O=C(C=S)C(O)O: O=C(O)C(=O)CS, -27.9, -27.4
- COC1CCN(N=C(C)O)C(=O)C1: COC1CCN(NC(C)=O)C(=O)C1, -5.2, -6.6
- C=C(O)NN1CCC(OC)C=C1O: COC1CCN(NC(C)=O)C(=O)C1, -42.4, -43.6
- COC1C=C(O)N(N=C(C)O)CC1: COC1CCN(NC(C)=O)C(=O)C1, -27.7, -28.7
- C=C(O)NN1CCC(OC)CC1=O: COC1CCN(NC(C)=O)C(=O)C1, -22.9, -24.3
- C#CCNC(O)=C(N)S(C)(=O)=O: C#CCNC(=O)C(N)S(C)(=O)=O, -15.2, -15.5
- C#CCN=C(O)C(N)S(C)(=O)=O: C#CCNC(=O)C(N)S(C)(=O)=O, -13.5, -13.6
- C#CCNC(O)C(=N)S(C)(=O)=O: C#CCNC(=O)C(N)S(C)(=O)=O, -27.0, -26.6
- OC(=Cc1ccccc1)Nc1cccc(Cl)c1: O=C(Cc1ccccc1)Nc1cccc(Cl)c1, -21.1, -21.4
- OC(Cc1ccccc1)=Nc1cccc(Cl)c1: O=C(Cc1ccccc1)Nc1cccc(Cl)c1, -11.2, -11.7
- C=C(O)c1nnoc1Cl: CC(=O)c1nnoc1Cl, -11.2, -12.1
- OC(C=NNc1ccn[nH]1)c1nc2ccncc2[nH]1: O=C(CNNc1ccn[nH]1)c1nc2ccncc2[nH]1, -4.1, -3.3
- OC(=CNNc1ccn[nH]1)c1nc2cc[nH]cc-2n1: O=C(CNNc1ccn[nH]1)c1nc2ccncc2[nH]1, -11.5, -11.2
- OC(=CNNc1ccn[nH]1)c1nc2cnccc2[nH]1: O=C(CNNc1ccn[nH]1)c1nc2ccncc2[nH]1, -6.2, -5.3
- O=C(CNN=c1cc[nH][nH]1)c1nc2ccncc2[nH]1: O=C(CNNc1ccn[nH]1)c1nc2ccncc2[nH]1, -15.2, -14.8